**Reaction thermochemistry, computed (gas phase, 298.15 K, machine-learned potential, ±0.7 kcal/mol)**

reaction: ΔH (kcal/mol) | ΔG (kcal/mol)
CS(=O)C(=O)CC(=O)O + C -> CC(=O)O + CC(=O)S(C)=O: 0.9 | -3.2
CS(=O)C(=O)CC(=O)O + C -> CCC(=O)S(C)=O + O=CO: 7.9 | 4.5
CS(=O)C(=O)CC(=O)O + ClCl -> CS(=O)C(=O)C(Cl)C(=O)O + Cl: -21.3 | -20.6
CS(=O)C(=O)CC(=O)O + ClCl -> O=C(O)CC(=O)S(=O)CCl + Cl: -22.9 | -23.1
CS(=O)C(=O)CC(=O)S(C)(=O)=O + C -> CC(=O)S(C)(=O)=O + CC(=O)S(C)=O: 1.6 | -3.0
CS(=O)C(=O)CC(=O)S(C)(=O)=O + ClCl -> CS(=O)(=O)C(=O)CC(=O)S(=O)CCl + Cl: -21.6 | -21.3
CS(=O)C(=O)CC(=O)S(C)(=O)=O + C -> CCC(=O)S(C)(=O)=O + CS(=O)C=O: 11.1 | 6.6
CS(=O)C(=O)CC(=O)S(C)(=O)=O + ClCl -> CS(=O)C(=O)CC(=O)S(=O)(=O)CCl + Cl: -20.5 | -20.0
CS(=O)C(=O)CC(=O)[Si](C)(C)C + O -> CS(=O)C(=O)CC(O)(O)[Si](C)(C)C: -7.0 | 5.5
CS(=O)C(=O)CC(=O)[Si](C)(C)C + NO -> CS(=O)C(=O)CC(=NO)[Si](C)(C)C + O: -15.6 | -13.6
CS(=O)C(=O)CC(=O)[Si](C)(C)C + [H][H] -> CS(=O)C(=O)CC(O)[Si](C)(C)C: -17.9 | -8.8
CS(=O)C(=O)CC(=O)[Si](C)(C)C + ClCl -> C[Si](C)(C)C(=O)CC(=O)S(=O)CCl + Cl: -23.4 | -22.8
CS(=O)C(=O)CC=O + OO -> CS(=O)C(=O)CC(=O)O + O: -88.7 | -86.7
CS(=O)C(=O)CC=O + C -> C=O + CCC(=O)S(C)=O: 8.9 | 6.9
CS(=O)C(=O)CC=O + C#N -> CS(=O)C(=O)CC(O)C#N: -13.7 | -2.5
CS(=O)C(=O)CC=O + O -> CS(=O)C(=O)CC(O)O: -11.8 | 0.3